## Computed electron affinities of radicals (isolated molecules, 298.15 K, machine-learned potential, ±2 kJ/mol)

radical,anion,electron affinity (kJ/mol)
C#CCC(=O)C(=O)[CH]C#CC,C#CCC(=O)C(=O)[CH-]C#CC,245
C#C[CH]C(=O)C(=O)CC#CC,C#C[CH-]C(=O)C(=O)CC#CC,258
[C]#CCC(=O)C(=O)CC#CC,[C-]#CCC(=O)C(=O)CC#CC,344